Calculated bonds broken and formed (isolated molecules, 298.15 K, bond dissociation enthalpies in kJ/mol, from a machine-learned potential, ±3 kJ/mol)

COC(=O)C(NC(=O)c1ccccc1)OC(C)=O + ClCl -> COC(=O)C(NC(=O)c1cccc(Cl)c1)OC(C)=O + Cl; broken C-H in COC(=O)C(NC(=O)c1ccccc1)OC(C)=O 472.4, Cl-Cl in ClCl 242.0; formed C-Cl in COC(=O)C(NC(=O)c1cccc(Cl)c1)OC(C)=O 406.6, H-Cl in Cl 431.1; ΔH 714.4 - 837.7 = -123.3 kJ/mol